Reaction thermochemistry (calculated, gas phase, 298.15 K, ±0.03 eV)

reaction	reaction enthalpy (eV)
C=CCCC(C)S(C)(=O)=O + methane, C → 1-butene, C=CCC + CC(C)S(C)(=O)=O	0.122
C=CCCC(C)S(C)(=O)=O + water, O → CC(O)CCC(C)S(C)(=O)=O	-0.564
CSc1cccc(C(=O)NCNC(C)=O)c1 + chlorine, ClCl → CSc1cccc(C(=O)NCNC(=O)CCl)c1 + hydrogen chloride, Cl	-1.119
CC1CCC(P(C)C)C1 + chlorine, ClCl → CC1CCC(P(C)C)C1Cl + hydrogen chloride, Cl	-1.386
CC1CCC(P(C)C)C1 + chlorine, ClCl → CP(C)C1CCC(C)(Cl)C1 + hydrogen chloride, Cl	-1.496